## Conformers (computed, gas phase, atoms numbered as in the SMILES, hydrogens last, ±0.004 eV)

### C/N=C(/CC(C)(C)C)C(F)F

{"conformer": "1", "shape": "N2-C3-C4-C5 -90°; C3-C4-C5-C6 -180°; N2-C3-C9-F10 68°", "delta_e_ev": 0.000}
{"conformer": "2", "shape": "N2-C3-C4-C5 87°; C3-C4-C5-C6 174°; N2-C3-C9-F10 61°", "delta_e_ev": 0.005}
{"conformer": "3", "shape": "N2-C3-C4-C5 92°; C3-C4-C5-C6 -60°; N2-C3-C9-F10 168°", "delta_e_ev": 0.017}
{"conformer": "4", "shape": "N2-C3-C4-C5 69°; C3-C4-C5-C6 53°; N2-C3-C9-F10 114°", "delta_e_ev": 0.046}

### C/N=C(\CC(C)(C)C)N(C)C

{"conformer": "1", "shape": "N2-C3-C4-C5 -98°; C3-C4-C5-C6 170°; N2-C3-N9-C10 -142°", "delta_e_ev": 0.000}
{"conformer": "2", "shape": "N2-C3-C4-C5 -102°; C3-C4-C5-C6 169°; N2-C3-N9-C10 -140°", "delta_e_ev": 0.010}
{"conformer": "3", "shape": "N2-C3-C4-C5 -81°; C3-C4-C5-C6 113°; N2-C3-N9-C10 147°", "delta_e_ev": 0.135}